# Calculated proton affinities (gas phase, 298.15 K, from a machine-learned potential, ±2 kJ/mol)

## CC1NCCC1C=O

| ion formed | atom | proton affinity (kJ/mol) |
| --- | --- | --- |
| CC1[NH2+]CCC1C=O | N | 961 |

## CC1NCCC1P(C)C

| ion formed | atom | proton affinity (kJ/mol) |
| --- | --- | --- |
| CC1NCCC1[PH+](C)C | P | 980 |
| CC1[NH2+]CCC1P(C)C | N | 972 |

## CC1NCCC2CCOC21

| ion formed | atom | proton affinity (kJ/mol) |
| --- | --- | --- |
| CC1[NH2+]CCC2CCOC21 | N | 974 |